## Reaction energies (calculated, isolated molecules, 298.15 K, ±0.8 kcal/mol)

reaction	type	ΔH (kcal/mol)	ΔG (kcal/mol)
C#CC1CC(=O)N(C=C)C1 + chlorine, ClCl → C#CC1CN(C=C)C(=O)C1Cl + hydrogen chloride, Cl	chlorination of a saturated carbon	-25.9	-25.4
C#CC1CC(=O)N(C=C)C1 + hydrogen bromide, Br → C#CC1CC(=O)N(C(C)Br)C1	addition of hydrogen bromide to the C=C bond	-16.5	-5.8
C#CC1CC(=O)N(C=C)C1 + water, O → C#CC1CC(=O)N(C(C)O)C1	addition of water to the C=C bond	-12.7	-1.4
C#CC1CC(=O)N(C=C)C1 + water, O → C#CC1CC(=O)N(CCO)C1	addition of water to the C=C bond	-5.8	5.7
O=C(CC1CC1)c1cccc(O)c1 + chlorine, ClCl → O=C(c1cccc(O)c1)C(Cl)C1CC1 + hydrogen chloride, Cl	chlorination of a saturated carbon	-28.0	-27.2
O=C(CC1CC1)c1cccc(O)c1 + methanol, CO → COC(O)(CC1CC1)c1cccc(O)c1	addition of methanol to the carbonyl group	-8.3	5.0
O=C(CC1CC1)c1cccc(O)c1 + nitric acid, O[N+](=O)[O-] → O=C(CC1CC1)c1ccc([N+](=O)[O-])c(O)c1 + water, O	nitration of the aromatic ring with nitric acid	-32.1	-30.1
O=C(CC1CC1)c1cccc(O)c1 + methane, C → CC(=O)c1cccc(O)c1 + methylcyclopropane, CC1CC1	exchange of groups with methane	2.2	-0.1
CN(C)c1ccc2nc(N(C)C)[nH]c2c1 + nitric acid, O[N+](=O)[O-] → CN(C)c1nc2cc([N+](=O)[O-])c(N(C)C)cc2[nH]1 + water, O	nitration of the aromatic ring with nitric acid	-26.6	-25.3
CN(C)c1ccc2nc(N(C)C)[nH]c2c1 + nitric acid, O[N+](=O)[O-] → CN(C)c1cc([N+](=O)[O-])c2nc(N(C)C)[nH]c2c1 + water, O	nitration of the aromatic ring with nitric acid	-28.3	-27.3
CN(C)c1ccc2nc(N(C)C)[nH]c2c1 + chlorine, ClCl → CN(C)c1ccc2nc(N(C)CCl)[nH]c2c1 + hydrogen chloride, Cl	chlorination of a saturated carbon	-32.7	-32.1
CN(C)c1ccc2nc(N(C)C)[nH]c2c1 + chlorine, ClCl → CN(C)c1nc2cc(Cl)c(N(C)C)cc2[nH]1 + hydrogen chloride, Cl	chlorination of the aromatic ring	-28.0	-27.3
NC(=O)C1CC(C2CC2)C(=O)O1 + hydrogen, [H][H] → CCCC1CC(C(N)=O)OC1=O	opening of the three-membered ring with hydrogen	-36.7	-28.7
NC(=O)C1CC(C2CC2)C(=O)O1 + water, O → ammonia, N + O=C(O)C1CC(C2CC2)C(=O)O1	hydrolysis of the C(=O)-N bond	5.3	5.3
NC(=O)C1CC(C2CC2)C(=O)O1 + methane, C → CC1CC(C2CC2)C(=O)O1 + formamide, NC=O	exchange of groups with methane	7.5	4.9
NC(=O)C1CC(C2CC2)C(=O)O1 + hydrogen, [H][H] → CC(C)C1CC(C(N)=O)OC1=O	opening of the three-membered ring with hydrogen	-38.0	-30.0
CC(=O)Oc1cc2cccc(F)c2[nH]1 + chlorine, ClCl → O=C(CCl)Oc1cc2cccc(F)c2[nH]1 + hydrogen chloride, Cl	chlorination of a saturated carbon	-22.0	-21.1
CC(=O)Oc1cc2cccc(F)c2[nH]1 + chlorine, ClCl → CC(=O)Oc1cc2ccc(Cl)c(F)c2[nH]1 + hydrogen chloride, Cl	chlorination of the aromatic ring	-26.7	-26.2
CC(=O)Oc1cc2cccc(F)c2[nH]1 + methane, C → ethane, CC + O=COc1cc2cccc(F)c2[nH]1	exchange of groups with methane	10.7	10.5
CC(=O)Oc1cc2cccc(F)c2[nH]1 + nitric acid, O[N+](=O)[O-] → CC(=O)Oc1cc2ccc([N+](=O)[O-])c(F)c2[nH]1 + water, O	nitration of the aromatic ring with nitric acid	-25.1	-23.5
CN(C)c1cc2cccc(S(C)(=O)=O)c2[nH]1 + nitric acid, O[N+](=O)[O-] → CN(C)c1[nH]c2c(S(C)(=O)=O)cccc2c1[N+](=O)[O-] + water, O	nitration of the aromatic ring with nitric acid	-29.5	-27.7
CN(C)c1cc2cccc(S(C)(=O)=O)c2[nH]1 + chlorine, ClCl → CN(C)c1cc2cccc(S(=O)(=O)CCl)c2[nH]1 + hydrogen chloride, Cl	chlorination of a saturated carbon	-23.6	-22.9
CN(C)c1cc2cccc(S(C)(=O)=O)c2[nH]1 + chlorine, ClCl → CN(CCl)c1cc2cccc(S(C)(=O)=O)c2[nH]1 + hydrogen chloride, Cl	chlorination of a saturated carbon	-32.3	-31.2
CN(C)c1cc2cccc(S(C)(=O)=O)c2[nH]1 + chlorine, ClCl → CN(C)c1[nH]c2c(S(C)(=O)=O)cccc2c1Cl + hydrogen chloride, Cl	chlorination of the aromatic ring	-24.7	-24.3